## Calculated effects of one substituent (isolated molecules, 298.15 K, machine-learned potential, ±0.5 kcal/mol)

### Bond dissociation enthalpy

substituent,molecule,product,bond dissociation enthalpy (kcal/mol)
formyl,COC(=O)COC(=O)CC=O,[CH2]C(=O)OC + [O]C(=O)CC=O,85.1
carbamoyl,COC(=O)COC(=O)CC(N)=O,[CH2]C(=O)OC + NC(=O)CC([O])=O,86.5
hydroxymethyl,COC(=O)COC(=O)CCO,[CH2]C(=O)OC + [O]C(=O)CCO,85.6
hydroperoxy,COC(=O)COC(=O)COO,[CH2]C(=O)OC + [O]C(=O)COO,86.1
nitro,COC(=O)COC(=O)C[N+](=O)[O-],[CH2]C(=O)OC + [O]C(=O)C[N+](=O)[O-],86.7
acetoxy,COC(=O)COC(=O)COC(C)=O,[CH2]C(=O)OC + CC(=O)OCC([O])=O,85.3
cyclopropyl,COC(=O)COC(=O)CC1CC1,[CH2]C(=O)OC + [O]C(=O)CC1CC1,83.1
acetyl,COC(=O)COC(=O)CC(C)=O,[CH2]C(=O)OC + CC(=O)CC([O])=O,85.2
methyl,CCC(=O)OCC(=O)OC,CCC([O])=O + [CH2]C(=O)OC,83.3
phosphonooxy,COC(=O)COC(=O)COP(=O)(O)O,[CH2]C(=O)OC + [O]C(=O)COP(=O)(O)O,89.1
tert-butyl,COC(=O)COC(=O)CC(C)(C)C,[CH2]C(=O)OC + CC(C)(C)CC([O])=O,83.3
acetamido,COC(=O)COC(=O)CNC(C)=O,[CH2]C(=O)OC + CC(=O)NCC([O])=O,85.3
methylthio,COC(=O)COC(=O)CSC,[CH2]C(=O)OC + CSCC([O])=O,80.7
phenyl,COC(=O)COC(=O)Cc1ccccc1,[CH2]C(=O)OC + [O]C(=O)Cc1ccccc1,83.5
benzyl,COC(=O)COC(=O)CCc1ccccc1,[CH2]C(=O)OC + [O]C(=O)CCc1ccccc1,84.1
hydroxy,COC(=O)COC(=O)CO,[CH2]C(=O)OC + [O]C(=O)CO,86.2
isopropyl,COC(=O)COC(=O)CC(C)C,[CH2]C(=O)OC + CC(C)CC([O])=O,83.3
H,COC(=O)COC(C)=O,[CH2]C(=O)OC + CC([O])=O,82.9
bromo,COC(=O)COC(=O)CBr,[CH2]C(=O)OC + [O]C(=O)CBr,83.7
peroxycarboxy,COC(=O)COC(=O)CC(=O)OO,[CH2]C(=O)OC + [O]C(=O)CC(=O)OO,86.8

### Deprotonation enthalpy

substituent,molecule,product,deprotonation enthalpy (kcal/mol)
methoxy,COCNC(=O)NCOC(C)=O,COC[N-]C(=O)NCOC(C)=O,351.1
formyl,CC(=O)OCNC(=O)NCC=O,CC(=O)OCNC(=O)[N-]CC=O,346.5
isopropyl,CC(=O)OCNC(=O)NCC(C)C,CC(=O)OCNC(=O)[N-]CC(C)C,353.5
tert-butyl,CC(=O)OCNC(=O)NCC(C)(C)C,CC(=O)OCNC(=O)[N-]CC(C)(C)C,352.7
dimethylamino,CC(=O)OCNC(=O)NCN(C)C,CC(=O)OCNC(=O)[N-]CN(C)C,350.9
phenyl,CC(=O)OCNC(=O)NCc1ccccc1,CC(=O)OCNC(=O)[N-]Cc1ccccc1,351.4
aminomethyl,CC(=O)OCNC(=O)NCCN,CC(=O)OCNC(=O)[N-]CCN,352.0
carboxy,CC(=O)OCNC(=O)NCC(=O)O,CC(=O)OCNC(=O)[N-]CC(=O)O,336.1
hydroxymethyl,CC(=O)OCNC(=O)NCCO,CC(=O)OCNC(=O)[N-]CCO,347.4
amino,CC(=O)OCNC(=O)NCN,CC(=O)OCNC(=O)[N-]CN,350.8
acetamido,CC(=O)NCNC(=O)NCOC(C)=O,CC(=O)NC[N-]C(=O)NCOC(C)=O,346.9
carbamoyl,CC(=O)OCNC(=O)NCC(N)=O,CC(=O)OCNC(=O)[N-]CC(N)=O,342.8
H,CNC(=O)NCOC(C)=O,C[N-]C(=O)NCOC(C)=O,355.7
cyclopropyl,CC(=O)OCNC(=O)NCC1CC1,CC(=O)OCNC(=O)[N-]CC1CC1,353.8
fluoro,CC(=O)OCNC(=O)NCF,CC(=O)OCNC(=O)[N-]CF,347.9
benzyl,CC(=O)OCNC(=O)NCCc1ccccc1,CC(=O)OCNC(=O)[N-]CCc1ccccc1,352.2
methylsulfonyl,CC(=O)OCNC(=O)NCS(C)(=O)=O,CC(=O)OCNC(=O)[N-]CS(C)(=O)=O,337.6
ethynyl,C#CCNC(=O)NCOC(C)=O,C#CC[N-]C(=O)NCOC(C)=O,349.3
vinyl,C=CCNC(=O)NCOC(C)=O,C=CC[N-]C(=O)NCOC(C)=O,352.2
methyl,CCNC(=O)NCOC(C)=O,CC[N-]C(=O)NCOC(C)=O,355.2

substituent,molecule,product,deprotonation enthalpy (kcal/mol)
formyl,O=CCNC(=O)Cc1ccccc1,O=C[CH-]NC(=O)Cc1ccccc1,349.3
acetyl,CC(=O)CNC(=O)Cc1ccccc1,CC(=O)[CH-]NC(=O)Cc1ccccc1,351.2
methoxycarbonyl,COC(=O)CNC(=O)Cc1ccccc1,COC(=O)[CH-]NC(=O)Cc1ccccc1,359.0
methylsulfonyl,CS(=O)(=O)CNC(=O)Cc1ccccc1,CS(=O)(=O)[CH-]NC(=O)Cc1ccccc1,361.2
nitro,O=C(Cc1ccccc1)NC[N+](=O)[O-],O=C(Cc1ccccc1)N[CH-][N+](=O)[O-],344.8
cyano,N#CCNC(=O)Cc1ccccc1,N#C[CH-]NC(=O)Cc1ccccc1,362.9
carboxy,O=C(O)CNC(=O)Cc1ccccc1,O=C(O)[CH-]NC(=O)Cc1ccccc1,355.7
carbamoyl,NC(=O)CNC(=O)Cc1ccccc1,NC(=O)[CH-]NC(=O)Cc1ccccc1,362.5